Bond dissociation enthalpy by substituent, calculated (gas phase, 298.15 K, ±0.6 kcal/mol)

substituent: molecule; product; bond dissociation enthalpy (kcal/mol)
ethynyl: C#CC1CCN(C#C)C1; C#CC1[CH]N(C#C)CC1 + [H]; 92.3
methylsulfonyl: C#CC1CCN(S(C)(=O)=O)C1; C#CC1[CH]N(S(C)(=O)=O)CC1 + [H]; 93.8
methoxycarbonyl: C#CC1CCN(C(=O)OC)C1; C#CC1[CH]N(C(=O)OC)CC1 + [H]; 93.0
aminomethyl: C#CC1CCN(CN)C1; C#CC1[CH]N(CN)CC1 + [H]; 91.1
mercapto: C#CC1CCN(S)C1; C#CC1[CH]N(S)CC1 + [H]; 92.7
methylthio: C#CC1CCN(SC)C1; C#CC1[CH]N(SC)CC1 + [H]; 91.0
nitro: C#CC1CCN([N+](=O)[O-])C1; C#CC1[CH]N([N+](=O)[O-])CC1 + [H]; 93.3
dimethylamino: C#CC1CCN(N(C)C)C1; C#CC1[CH]N(N(C)C)CC1 + [H]; 91.4
cyano: C#CC1CCN(C#N)C1; C#CC1[CH]N(C#N)CC1 + [H]; 93.5
H: C#CC1CCNC1; C#CC1[CH]NCC1 + [H]; 91.7
vinyl: C#CC1CCN(C=C)C1; C#CC1[CH]N(C=C)CC1 + [H]; 89.9
hydroxymethyl: C#CC1CCN(CO)C1; C#CC1[CH]N(CO)CC1 + [H]; 90.7

chloro: N#Cc1ccc(C(Cl)c2ccccc2)cc1; N#Cc1ccc(C(Cl)c2c[c]ccc2)cc1 + [H]; 113.0
H: N#Cc1ccc(Cc2ccccc2)cc1; N#Cc1ccc(Cc2c[c]ccc2)cc1 + [H]; 112.7
propynyl: CC#CC(c1ccccc1)c1ccc(C#N)cc1; CC#CC(c1c[c]ccc1)c1ccc(C#N)cc1 + [H]; 112.6
cyanomethyl: N#CCC(c1ccccc1)c1ccc(C#N)cc1; N#CCC(c1c[c]ccc1)c1ccc(C#N)cc1 + [H]; 112.9
difluoromethyl: N#Cc1ccc(C(c2ccccc2)C(F)F)cc1; N#Cc1ccc(C(c2c[c]ccc2)C(F)F)cc1 + [H]; 112.9
cyano: N#Cc1ccc(C(C#N)c2ccccc2)cc1; N#Cc1ccc(C(C#N)c2c[c]ccc2)cc1 + [H]; 113.0
fluoro: N#Cc1ccc(C(F)c2ccccc2)cc1; N#Cc1ccc(C(F)c2c[c]ccc2)cc1 + [H]; 113.0